# Calculated conformers (isolated molecules, atoms numbered as in the SMILES, hydrogens last, machine-learned potential, ±0.4 kJ/mol)

## C=CO[C@@H](/C=C\SC)CC(=O)O

conformer	shape	relative energy (kJ/mol)
1	C1-C2-O3-C4 -165°; C2-O3-C4-C5 75°; O3-C4-C5-C6 -147°; C5-C6-S7-C8 161°; O3-C4-C9-C10 67°	0.00
2	C1-C2-O3-C4 -1°; C2-O3-C4-C5 74°; O3-C4-C5-C6 34°; C5-C6-S7-C8 171°; O3-C4-C9-C10 66°	0.18
3	C1-C2-O3-C4 2°; C2-O3-C4-C5 74°; O3-C4-C5-C6 -137°; C5-C6-S7-C8 160°; O3-C4-C9-C10 -67°	0.59
4	C1-C2-O3-C4 2°; C2-O3-C4-C5 74°; O3-C4-C5-C6 -137°; C5-C6-S7-C8 158°; O3-C4-C9-C10 66°	0.96
5	C1-C2-O3-C4 -172°; C2-O3-C4-C5 70°; O3-C4-C5-C6 -126°; C5-C6-S7-C8 157°; O3-C4-C9-C10 57°	1.59

## CC(=O)[C@@H]1[C@@H]2CCS[C@@H]2[C@@H]1S(=O)(=O)c1ccccc1N

conformer	shape	relative energy (kJ/mol)
1	C1-C2-C4-C5 177°; C9-C10-S11-O12 -62°; C10-S11-C14-C15 -110°; C18-C19-N20-H36 -17°; hydrogen bond N20-H···O13 2.06 Å	0.00
2	C1-C2-C4-C5 165°; C9-C10-S11-O12 170°; C10-S11-C14-C15 62°; C18-C19-N20-H36 -23°; hydrogen bond N20-H···O13 1.96 Å	9.50
3	C1-C2-C4-C5 -87°; C9-C10-S11-O12 -42°; C10-S11-C14-C15 -106°; C18-C19-N20-H36 -19°; hydrogen bond N20-H···O13 2.02 Å	10.51
4	C1-C2-C4-C5 -162°; C9-C10-S11-O12 -61°; C10-S11-C14-C15 110°; C18-C19-N20-H36 18°; hydrogen bond N20-H···O13 2.05 Å	10.61
5	C1-C2-C4-C5 -11°; C9-C10-S11-O12 57°; C10-S11-C14-C15 112°; C18-C19-N20-H36 147°; hydrogen bond N20-H···O12 2.07 Å	13.99

## C=C/C=C(/Cc1ccccc1)C(=O)C(=O)O

conformer	shape	relative energy (kJ/mol)
1	C1-C2-C3-C4 -180°; C3-C4-C5-C6 17°; C4-C5-C6-C7 -101°; C3-C4-C12-O13 -33°; C4-C12-C14-O15 -6°; hydrogen bond O16-H···O13 1.94 Å	0.00
2	C1-C2-C3-C4 -177°; C3-C4-C5-C6 124°; C4-C5-C6-C7 -40°; C3-C4-C12-O13 134°; C4-C12-C14-O15 -5°; hydrogen bond O16-H···O13 1.97 Å	1.24
3	C1-C2-C3-C4 -177°; C3-C4-C5-C6 122°; C4-C5-C6-C7 116°; C3-C4-C12-O13 138°; C4-C12-C14-O15 -4°; hydrogen bond O16-H···O13 1.96 Å	1.82
4	C1-C2-C3-C4 180°; C3-C4-C5-C6 129°; C4-C5-C6-C7 131°; C3-C4-C12-O13 -20°; C4-C12-C14-O15 -46°	4.03
5	C1-C2-C3-C4 46°; C3-C4-C5-C6 -2°; C4-C5-C6-C7 90°; C3-C4-C12-O13 -134°; C4-C12-C14-O15 11°; hydrogen bond O16-H···O13 2.00 Å	9.07